**Calculated geometry of NN[C@]1(O)C[C@@H]2[C@H](CCC[C@H]2Cl)[C@H](O)N1CCc1cccnn1, C15H24ClN5O2 (isolated molecules, Å, at the energy minimum)**

Rotational constants (GHz): 0.533, 0.111, 0.101

47
C15H24ClN5O2
H 1.67 1.89 7.18
C 0.05 1.29 5.88
C -0.20 -0.56 -2.56
H 1.77 -1.09 -1.90
C 1.26 0.73 -0.94
H 1.57 -1.02 2.37
C 1.39 1.42 6.25
N 0.93 3.02 -0.35
H -0.34 -2.07 -1.06
C -0.91 -1.18 -1.35
H -1.27 -0.73 0.70
O -1.68 0.92 -0.36
H -2.80 -2.05 -0.80
H -3.38 -2.83 -3.12
N 0.53 0.12 0.16
C -2.34 -1.59 -1.68
C -1.67 -1.95 -4.08
C -0.85 -0.22 -0.17
C 0.89 0.25 3.91
H 0.34 3.81 -0.58
N 0.73 2.03 -1.35
H 1.21 2.28 -2.21
C -0.21 0.68 4.67
C 0.66 0.72 1.49
O 2.60 0.94 -0.55
H -0.16 1.41 1.69
H -1.21 0.54 4.30
N 2.40 1.00 5.50
H -1.15 1.53 -0.90
H 1.58 1.30 1.52
H -0.19 -0.98 2.55
Cl 0.53 -0.81 -5.18
H 1.74 0.30 -2.98
C 0.72 -0.37 2.56
H 0.36 -2.42 -3.50
H 1.90 3.33 -0.33
H -1.85 -3.49 -2.58
C -0.25 -1.54 -3.73
H -0.74 1.65 6.52
H -2.92 -0.70 -1.92
N 2.15 0.42 4.33
H 2.92 0.12 -0.15
H -1.65 -2.65 -4.91
H -2.21 -1.06 -4.40
C 1.21 -0.18 -2.16
H -0.75 0.34 -2.87
C -2.36 -2.56 -2.86